**Computed reaction energies (gas phase, 298.15 K, ±2 kJ/mol)**

{"reaction": "FC1CCCNC1 + ClCl = FC1CNCC(Cl)C1 + Cl", "reaction_enthalpy_kj_per_mol": -129.3, "delta_g_kj_per_mol": -126.8}
{"reaction": "FC1CCCNC1 + ClCl = FC1CCC(Cl)NC1 + Cl", "reaction_enthalpy_kj_per_mol": -150.7, "delta_g_kj_per_mol": -148.4}
{"reaction": "FC1CCCSC1 + OO = O=S1CCCC(F)C1 + O", "reaction_enthalpy_kj_per_mol": -214.4, "delta_g_kj_per_mol": -208.5}
{"reaction": "FC1CCCSC1 + ClCl = FC1CCC(Cl)SC1 + Cl", "reaction_enthalpy_kj_per_mol": -122.8, "delta_g_kj_per_mol": -120.0}
{"reaction": "FC1CCCSC1 + ClCl = FC1CSCC(Cl)C1 + Cl", "reaction_enthalpy_kj_per_mol": -129.2, "delta_g_kj_per_mol": -127.1}
{"reaction": "FC1CCCSCC1 + OO = O=S1CCCC(F)CC1 + O", "reaction_enthalpy_kj_per_mol": -219.1, "delta_g_kj_per_mol": -213.2}
{"reaction": "FC1CCCSCC1 + ClCl = FC1(Cl)CCCSCC1 + Cl", "reaction_enthalpy_kj_per_mol": -138.6, "delta_g_kj_per_mol": -134.0}
{"reaction": "FC1CCCSCC1 + ClCl = FC1CCCSC(Cl)C1 + Cl", "reaction_enthalpy_kj_per_mol": -119.7, "delta_g_kj_per_mol": -116.9}
{"reaction": "FC1CCSCC1 + OO = O=S1CCC(F)CC1 + O", "reaction_enthalpy_kj_per_mol": -223.8, "delta_g_kj_per_mol": -217.5}
{"reaction": "FC1CCSCC1 + ClCl = FC1(Cl)CCSCC1 + Cl", "reaction_enthalpy_kj_per_mol": -138.5, "delta_g_kj_per_mol": -134.6}
{"reaction": "FC1CCSCC1 + ClCl = FC1CCSCC1Cl + Cl", "reaction_enthalpy_kj_per_mol": -123.5, "delta_g_kj_per_mol": -120.9}
{"reaction": "FC1COC2COCC12 + ClCl = FC1(Cl)COC2COCC21 + Cl", "reaction_enthalpy_kj_per_mol": -126.9, "delta_g_kj_per_mol": -123.0}
{"reaction": "FC1COC2COCC12 + ClCl = FC1COC2(Cl)COCC12 + Cl", "reaction_enthalpy_kj_per_mol": -132.2, "delta_g_kj_per_mol": -128.8}
{"reaction": "FC1NCCC2CCC21 + [H][H] = FC1CCCCCCN1", "reaction_enthalpy_kj_per_mol": -124.3, "delta_g_kj_per_mol": -89.5}
{"reaction": "FC1NCCC2CCC21 + ClCl = FC1NCCC2CCC21Cl + Cl", "reaction_enthalpy_kj_per_mol": -135.4, "delta_g_kj_per_mol": -132.4}
{"reaction": "FC1NCCC2CCC21 + ClCl = FC1(Cl)NCCC2CCC21 + Cl", "reaction_enthalpy_kj_per_mol": -148.1, "delta_g_kj_per_mol": -144.0}
{"reaction": "FC1NCCC2CCC21 + [H][H] = CCC1CCCNC1F", "reaction_enthalpy_kj_per_mol": -142.4, "delta_g_kj_per_mol": -111.9}
{"reaction": "FC1OCCS1 + ClCl = FC1OCC(Cl)S1 + Cl", "reaction_enthalpy_kj_per_mol": -115.2, "delta_g_kj_per_mol": -112.9}
{"reaction": "FC1OCCS1 + ClCl = FC1(Cl)OCCS1 + Cl", "reaction_enthalpy_kj_per_mol": -112.4, "delta_g_kj_per_mol": -110.4}
{"reaction": "FC1OCCS1 + OO = O=S1CCOC1F + O", "reaction_enthalpy_kj_per_mol": -198.4, "delta_g_kj_per_mol": -193.6}
{"reaction": "FC1SC2CCCC12 + OO = O=S1C(F)C2CCCC21 + O", "reaction_enthalpy_kj_per_mol": -205.5, "delta_g_kj_per_mol": -200.3}
{"reaction": "FC1SC2CCCC12 + ClCl = FC1(Cl)SC2CCCC21 + Cl", "reaction_enthalpy_kj_per_mol": -127.8, "delta_g_kj_per_mol": -123.8}
{"reaction": "FC1SC2CCCC12 + ClCl = FC1SC2C(Cl)CCC12 + Cl", "reaction_enthalpy_kj_per_mol": -131.7, "delta_g_kj_per_mol": -128.4}
{"reaction": "FC=Cc1ccsc1 + Cl = FCC(Cl)c1ccsc1", "reaction_enthalpy_kj_per_mol": -43.5, "delta_g_kj_per_mol": 1.3}
{"reaction": "FC=Cc1ccsc1 + BrBr = FC(Br)C(Br)c1ccsc1", "reaction_enthalpy_kj_per_mol": -99.4, "delta_g_kj_per_mol": -51.4}
{"reaction": "FC=Cc1ccsc1 + C = C=CF + Cc1ccsc1", "reaction_enthalpy_kj_per_mol": 26.3, "delta_g_kj_per_mol": 16.7}
{"reaction": "FC=Cc1ccsc1 + ClCl = FC=Cc1ccsc1Cl + Cl", "reaction_enthalpy_kj_per_mol": -108.3, "delta_g_kj_per_mol": -106.2}
{"reaction": "FC=Cc1ccsc1 + Br = FCC(Br)c1ccsc1", "reaction_enthalpy_kj_per_mol": -55.3, "delta_g_kj_per_mol": -11.0}
{"reaction": "FC=Cc1ccsc1 + O = OC(CF)c1ccsc1", "reaction_enthalpy_kj_per_mol": -33.8, "delta_g_kj_per_mol": 12.9}
{"reaction": "FC=Cc1ccsc1 + ClCl = FC=Cc1cscc1Cl + Cl", "reaction_enthalpy_kj_per_mol": -117.2, "delta_g_kj_per_mol": -115.0}
{"reaction": "FC=Cc1ccsc1 + [H][H] = FCCc1ccsc1", "reaction_enthalpy_kj_per_mol": -111.0, "delta_g_kj_per_mol": -76.7}
{"reaction": "FCC1(S)CCC1 + [H][H] = CCCC(S)CF", "reaction_enthalpy_kj_per_mol": -134.3, "delta_g_kj_per_mol": -106.3}
{"reaction": "FCC1(S)CCC1 + ClCl = FC(Cl)C1(S)CCC1 + Cl", "reaction_enthalpy_kj_per_mol": -130.1, "delta_g_kj_per_mol": -126.7}
{"reaction": "FCC1(S)CCC1 + C = CC1(S)CCC1 + CF", "reaction_enthalpy_kj_per_mol": 26.9, "delta_g_kj_per_mol": 21.4}
{"reaction": "FCC1(S)CCC1 + ClCl = FCC1(S)CCC1Cl + Cl", "reaction_enthalpy_kj_per_mol": -132.8, "delta_g_kj_per_mol": -129.9}
{"reaction": "FCC1(S)CCC1 + [H][H] = CCC(C)(S)CF", "reaction_enthalpy_kj_per_mol": -144.1, "delta_g_kj_per_mol": -113.2}
{"reaction": "FCCSC1CC1 + C = CCF + CSC1CC1", "reaction_enthalpy_kj_per_mol": 11.0, "delta_g_kj_per_mol": 2.5}
{"reaction": "FCCSC1CC1 + ClCl = FC(Cl)CSC1CC1 + Cl", "reaction_enthalpy_kj_per_mol": -132.1, "delta_g_kj_per_mol": -128.3}
{"reaction": "FCCSC1CC1 + ClCl = FCCSC1CC1Cl + Cl", "reaction_enthalpy_kj_per_mol": -115.8, "delta_g_kj_per_mol": -113.5}
{"reaction": "FCCSC1CC1 + C = CCSC1CC1 + CF", "reaction_enthalpy_kj_per_mol": 23.7, "delta_g_kj_per_mol": 18.8}
{"reaction": "FCCSC1CC1 + [H][H] = CC(C)SCCF", "reaction_enthalpy_kj_per_mol": -156.4, "delta_g_kj_per_mol": -123.2}
{"reaction": "FCCSC1CC1 + OO = O=S(CCF)C1CC1 + O", "reaction_enthalpy_kj_per_mol": -217.2, "delta_g_kj_per_mol": -210.5}
{"reaction": "FCCSC1CC1 + [H][H] = CCCSCCF", "reaction_enthalpy_kj_per_mol": -148.2, "delta_g_kj_per_mol": -115.2}